Reaction enthalpies from bond strengths (computed, gas phase, 298.15 K, bond dissociation enthalpies in kJ/mol, ±2 kJ/mol):

OCCCc1ccccc1 + hydrogen chloride, Cl -> ClCCc1ccccc1 + methanol, CO; broken C-C in OCCCc1ccccc1 364.9, Cl-H in hydrogen chloride, Cl 431.1; formed C-Cl in ClCCc1ccccc1 357.8, C-H in methanol, CO 401.6; ΔH 796.0 - 759.4 = 36.6 kJ/mol